## Conformers, calculated (gas phase, atoms numbered as in the SMILES, hydrogens last, machine-learned potential, ±0.1 kcal/mol)

### CC(=O)N[C@@H]1C(=O)NC(=O)[C@H]1CN

conformer: shape | relative energy (kcal/mol)
1: C1-C2-N4-C5 171°; C2-N4-C5-C6 -172°; C9-C11-C12-N13 55°; C11-C12-N13-H23 155° | 0.00
2: C1-C2-N4-C5 -172°; C2-N4-C5-C6 51°; C9-C11-C12-N13 57°; C11-C12-N13-H23 165° | 0.09
3: C1-C2-N4-C5 170°; C2-N4-C5-C6 -143°; C9-C11-C12-N13 -167°; C11-C12-N13-H23 -74°; hydrogen bond N13-H···O3 2.07 Å | 1.06
4: C1-C2-N4-C5 -171°; C2-N4-C5-C6 51°; C9-C11-C12-N13 -67°; C11-C12-N13-H23 52° | 2.25
5: C1-C2-N4-C5 171°; C2-N4-C5-C6 -176°; C9-C11-C12-N13 -67°; C11-C12-N13-H23 50° | 2.27

### O=C(Nc1nnno1)c1ccc2cnnc(B(O)O)c2c1

1: O1-C2-N3-C4 2°; C2-N3-C4-N5 -174°; O1-C2-C9-C10 18°; N15-C16-B17-O18 -2°; C16-B17-O18-H26 0°; hydrogen bond O18-H···N15 2.15 Å | 0.00
2: O1-C2-N3-C4 -1°; C2-N3-C4-N5 171°; O1-C2-C9-C10 154°; N15-C16-B17-O18 0°; C16-B17-O18-H26 0°; hydrogen bond O18-H···N15 2.14 Å | 1.85
3: O1-C2-N3-C4 3°; C2-N3-C4-N5 9°; O1-C2-C9-C10 19°; N15-C16-B17-O18 178°; C16-B17-O18-H26 180°; hydrogen bond O19-H···N15 2.15 Å | 1.98
4: O1-C2-N3-C4 -148°; C2-N3-C4-N5 0°; O1-C2-C9-C10 32°; N15-C16-B17-O18 179°; C16-B17-O18-H26 -179°; hydrogen bond O19-H···N15 2.14 Å | 2.04